## Electron affinities of radicals (computed, isolated molecules, 298.15 K, ±2 kJ/mol)

radical: anion; electron affinity (kJ/mol)
CC(C)(C)C1CCN(C([NH])=O)C(=O)C1: CC(C)(C)C1CCN(C([NH-])=O)C(=O)C1; 279.3
CC(C)(C)C1[CH]C(=O)N(C(N)=O)CC1: CC(C)(C)C1[CH-]C(=O)N(C(N)=O)CC1; 207.6